## Conformers (computed, isolated molecules, atoms numbered as in the SMILES, hydrogens last, from a machine-learned potential, ±0.1 kcal/mol)

### C#CC[C@@H]1CC[C@@H]1N(C)C

conformer: shape | energy above the lowest (kcal/mol)
1: C2-C3-C4-C5 -73°; C6-C7-N8-C9 -179° | 0.00
2: C2-C3-C4-C5 -173°; C6-C7-N8-C9 177° | 1.28
3: C2-C3-C4-C5 38°; C6-C7-N8-C9 178° | 1.98
4: C2-C3-C4-C5 -169°; C6-C7-N8-C9 58° | 3.01
5: C2-C3-C4-C5 -58°; C6-C7-N8-C9 59° | 3.34

### C#CC[C@@H]1CC[C@H]1N(C)C

1: C2-C3-C4-C5 55°; C6-C7-N8-C9 -66° | 0.00
2: C2-C3-C4-C5 -67°; C6-C7-N8-C9 170° | 0.18
3: C2-C3-C4-C5 -177°; C6-C7-N8-C9 172° | 1.12
4: C2-C3-C4-C5 50°; C6-C7-N8-C9 -80° | 1.25
5: C2-C3-C4-C5 -70°; C6-C7-N8-C9 -77° | 1.55

### O=C(Cc1nnns1)[C@@H]1CC[C@@H]2S[C@@H]([C@@H](CO)C(F)(F)F)C[C@@H]2N1

1: O1-C2-C3-C4 13°; C2-C3-C4-N5 165°; O1-C2-C9-C10 138°; S13-C14-C15-C16 169°; C14-C15-C16-O17 -83°; C2 on C9 equatorial; S13 on C12 axial; C22 on C23 equatorial | 0.00
2: O1-C2-C3-C4 -14°; C2-C3-C4-N5 -164°; O1-C2-C9-C10 -13°; S13-C14-C15-C16 169°; C14-C15-C16-O17 51°; C2 on C9 equatorial; S13 on C12 axial; C22 on C23 equatorial | 0.43
3: O1-C2-C3-C4 -3°; C2-C3-C4-N5 -174°; O1-C2-C9-C10 50°; S13-C14-C15-C16 42°; C14-C15-C16-O17 41°; C2 on C9 equatorial; S13 on C12 axial; C22 on C23 equatorial | 1.03
4: O1-C2-C3-C4 112°; C2-C3-C4-N5 96°; O1-C2-C9-C10 95°; S13-C14-C15-C16 -47°; C14-C15-C16-O17 -152°; C2 on C9 equatorial; S13 on C12 axial; C22 on C23 equatorial | 2.81
5: O1-C2-C3-C4 104°; C2-C3-C4-N5 98°; O1-C2-C9-C10 93°; S13-C14-C15-C16 -77°; C14-C15-C16-O17 -63°; C2 on C9 equatorial; S13 on C12 axial; C22 on C23 equatorial | 2.92

### O=C(Cc1nnns1)[C@@H]1CC[C@@H]2S[C@@H]([C@H](CO)C(F)(F)F)C[C@H]2N1

1: O1-C2-C3-C4 80°; C2-C3-C4-N5 105°; O1-C2-C9-C10 -1°; S13-C14-C15-C16 45°; C14-C15-C16-O17 151°; C2 on C9 axial; S13 on C12 equatorial; C22 on C23 equatorial | 0.00
2: O1-C2-C3-C4 19°; C2-C3-C4-N5 158°; O1-C2-C9-C10 136°; S13-C14-C15-C16 47°; C14-C15-C16-O17 -81°; C2 on C9 axial; S13 on C12 equatorial; C22 on C23 equatorial | 0.34
3: O1-C2-C3-C4 14°; C2-C3-C4-N5 165°; O1-C2-C9-C10 138°; S13-C14-C15-C16 -59°; C14-C15-C16-O17 -58°; C2 on C9 axial; S13 on C12 equatorial; C22 on C23 equatorial | 0.60
4: O1-C2-C3-C4 -81°; C2-C3-C4-N5 -114°; O1-C2-C9-C10 130°; S13-C14-C15-C16 47°; C14-C15-C16-O17 -81°; C2 on C9 axial; S13 on C12 equatorial; C22 on C23 equatorial | 0.76
5: O1-C2-C3-C4 121°; C2-C3-C4-N5 101°; O1-C2-C9-C10 136°; S13-C14-C15-C16 44°; C14-C15-C16-O17 151°; C2 on C9 axial; S13 on C12 equatorial; C22 on C23 equatorial | 2.00

### CC(=O)OCC(=O)SCCCl

1: C1-C2-O4-C5 -176°; C2-O4-C5-C6 85°; O4-C5-C6-O7 -173°; C5-C6-S8-C9 -180°; C6-S8-C9-C10 -80° | 0.00
2: C1-C2-O4-C5 -175°; C2-O4-C5-C6 69°; O4-C5-C6-O7 12°; C5-C6-S8-C9 -178°; C6-S8-C9-C10 -80° | 0.11
3: C1-C2-O4-C5 176°; C2-O4-C5-C6 -76°; O4-C5-C6-O7 163°; C5-C6-S8-C9 178°; C6-S8-C9-C10 -80° | 0.28
4: C1-C2-O4-C5 174°; C2-O4-C5-C6 -71°; O4-C5-C6-O7 -9°; C5-C6-S8-C9 178°; C6-S8-C9-C10 -79° | 0.82
5: C1-C2-O4-C5 -176°; C2-O4-C5-C6 70°; O4-C5-C6-O7 11°; C5-C6-S8-C9 -178°; C6-S8-C9-C10 -80° | 0.85

### C=CC1CCOCC1

1: C1-C2-C3-C4 119°; C2 on C3 equatorial | 0.00
2: C1-C2-C3-C4 -9°; C2 on C3 axial | 2.04
3: C1-C2-C3-C4 -121° | 5.80
4: C1-C2-C3-C4 -2° | 6.20
5: C1-C2-C3-C4 128° | 7.28